Calculated geometry and vibrations (gas phase, Å, at the energy minimum)

CC(C)(C)/C=C/C=C/C=C/C#N, C11H15N:

Harmonic vibrations (cm^-1): 38, 52, 59, 124, 132, 157, 228, 231, 240, 245, 285, 302, 321, 330, 355, 389, 426, 473, 500, 512, 553, 614, 780, 804, 854, 900, 946, 947, 950, 961, 963, 991, 1011, 1029, 1050, 1052, 1166, 1172, 1211, 1243, 1249, 1292, 1315, 1320, 1327, 1336, 1369, 1398, 1403, 1428, 1486, 1491, 1494, 1510, 1510, 1526, 1627, 1670, 1691, 2267, 3026, 3028, 3032, 3103, 3106, 3108, 3110, 3112, 3113, 3116, 3144, 3152, 3168, 3171, 3192
Zero-point energy: 604.1 kJ/mol
Entropy at 298.15 K (vibrations below 60 cm^-1 counted as 60): 484.8 J/(mol K)
Rotational constants (GHz): 3.763, 0.227, 0.225

27
C11H15N
H 2.6265 -2.2181 1.4136
C 2.9439 -1.2019 1.1767
H 3.1943 -1.1611 0.1168
C -4.9648 0.2059 -3.9348
H -1.5920 -1.2777 -0.5983
H 1.1804 -1.2823 3.2783
H 0.7574 0.4328 3.2939
H 1.5680 1.9614 1.4276
C -0.0595 0.1857 -0.1354
H 0.2841 1.1865 -0.3690
C 0.6053 -0.5693 0.7527
C -3.1077 -0.0158 -2.3916
N -5.9113 -0.1942 -4.4719
H 3.2196 1.4440 1.7650
H -3.5014 1.7203 -3.5431
C -3.8027 0.7145 -3.2852
C 2.3252 1.2153 1.1853
C -1.2449 -0.2739 -0.8234
H -1.5933 1.4720 -1.9507
C 1.5297 -0.2834 3.0142
H -3.4425 -1.0200 -2.1598
C 1.8432 -0.1916 1.5172
H 3.8444 -0.9857 1.7528
H 0.2260 -1.5684 0.9579
H 2.4252 -0.0724 3.6003
C -1.9301 0.4673 -1.7179
H 2.5768 1.3103 0.1287

CC(C)(C)/C=C/C=C\C=C/C#N, C11H15N:

Harmonic vibrations (cm^-1): 30, 41, 66, 114, 115, 168, 204, 235, 270, 282, 297, 307, 334, 337, 371, 379, 422, 480, 527, 580, 605, 731, 753, 790, 817, 875, 917, 947, 950, 962, 964, 967, 992, 1020, 1035, 1050, 1063, 1159, 1218, 1240, 1243, 1276, 1309, 1319, 1343, 1394, 1398, 1403, 1427, 1471, 1486, 1491, 1495, 1510, 1511, 1526, 1602, 1657, 1688, 2267, 3026, 3027, 3032, 3103, 3105, 3107, 3110, 3112, 3113, 3116, 3155, 3178, 3182, 3196, 3216
Zero-point energy: 605.4 kJ/mol
Entropy at 298.15 K (vibrations below 60 cm^-1 counted as 60): 481.3 J/(mol K)
Rotational constants (GHz): 2.954, 0.279, 0.270

27
C11H15N
H -1.5703 0.5736 1.8338
N 0.6985 -5.4771 -3.4624
H 0.1983 2.7707 3.1011
H 1.1509 3.5359 0.2819
H -0.7723 -0.5031 -0.0866
H 0.6165 1.0525 3.0388
C 0.0058 1.8927 1.1294
H 1.7347 2.2597 2.3965
H 1.8090 1.1043 0.1577
C 0.1084 3.2466 0.4189
C 0.7563 0.8774 0.3142
H 2.1413 -0.8503 -1.1061
C -0.6063 -2.8587 -1.5407
C 0.2706 -0.2509 -0.2259
C 1.1052 -1.1498 -0.9965
H -1.3753 -2.3193 -1.0052
C -1.4616 1.5254 1.3127
H -1.9607 2.2915 1.9062
C 0.6811 1.9983 2.5010
C -0.0474 -4.8212 -2.8648
C -0.9692 -4.0169 -2.1291
C 0.7262 -2.3073 -1.5828
H -0.3830 4.0205 1.0101
H -1.9828 -4.3822 -2.0653
H 1.4686 -2.8756 -2.1292
H -0.3661 3.2077 -0.5615
H -1.9762 1.4556 0.3539

CC(C)(C)/C=C/C=C\C=C\C#N, C11H15N:

Harmonic vibrations (cm^-1): 28, 51, 86, 115, 133, 167, 181, 226, 236, 278, 289, 307, 335, 336, 369, 381, 422, 472, 530, 546, 552, 661, 775, 784, 852, 876, 947, 949, 960, 963, 964, 995, 1017, 1019, 1035, 1050, 1067, 1173, 1223, 1243, 1258, 1288, 1308, 1314, 1330, 1354, 1398, 1402, 1427, 1451, 1486, 1491, 1495, 1510, 1511, 1526, 1615, 1664, 1688, 2267, 3026, 3028, 3032, 3103, 3106, 3108, 3110, 3112, 3113, 3115, 3153, 3173, 3181, 3189, 3197
Zero-point energy: 604.8 kJ/mol
Entropy at 298.15 K (vibrations below 60 cm^-1 counted as 60): 482.5 J/(mol K)
Rotational constants (GHz): 1.950, 0.298, 0.274

27
C11H15N
H 2.7554 -4.5449 -0.7482
H -0.7386 2.6874 -1.6769
H 0.2645 -2.7638 -0.6435
C 1.9027 -0.6749 0.0898
C 0.5724 -0.1031 0.0539
C -0.8879 3.0618 -0.6643
H -0.0597 3.7290 -0.4223
C -2.1309 0.9913 -0.0360
H 2.7003 0.0064 0.3635
H -1.8093 3.6452 -0.6445
C -1.2047 2.4793 1.7403
C -0.9711 1.9061 0.3383
N 0.0541 -6.1194 -1.4983
H 3.2828 -2.2384 -0.1112
H -1.2847 1.6806 2.4774
C 0.7924 -5.2796 -1.1920
H 1.2061 1.8075 0.6016
C 1.3174 -2.9979 -0.5603
H -0.2589 -0.7425 -0.2117
C 1.7147 -4.2592 -0.8173
H -3.0632 1.5556 -0.0219
H -2.2284 0.1649 0.6686
C 0.3498 1.1893 0.3389
H -2.1269 3.0612 1.7598
H -0.3841 3.1349 2.0343
H -2.0039 0.5788 -1.0374
C 2.2396 -1.9553 -0.1807

N#C[C@H]1CC[C@H](CF)C1=O, C7H8FNO:

Harmonic vibrations (cm^-1): 36, 96, 131, 137, 207, 263, 272, 412, 428, 491, 545, 552, 591, 716, 764, 880, 904, 928, 980, 988, 998, 1076, 1091, 1135, 1170, 1186, 1193, 1263, 1285, 1308, 1311, 1336, 1364, 1378, 1421, 1503, 1511, 1515, 1821, 2300, 3034, 3043, 3064, 3069, 3071, 3126, 3131, 3136
Zero-point energy: 371.8 kJ/mol
Entropy at 298.15 K (vibrations below 60 cm^-1 counted as 60): 398.4 J/(mol K)
Rotational constants (GHz): 2.593, 0.907, 0.756

18
C7H8FNO
H -1.0098 1.0200 -1.7853
H 1.2046 0.1142 -1.3886
C 0.2360 -1.7685 -1.4725
C -0.0453 0.5045 1.4062
N 1.2845 1.7469 3.2774
C 0.3886 -0.3959 -0.8659
H -1.7388 -0.1434 -0.6780
C 0.8184 -0.4794 0.5972
C -0.8625 0.4816 -0.8523
C -0.6487 1.4236 0.3371
C 0.6937 1.1797 2.4616
H 1.1410 -2.3546 -1.3247
H -1.5618 1.9068 0.6735
H 0.0732 2.2007 0.0834
F -0.8061 -2.4324 -0.8376
H -0.0073 -1.7116 -2.5323
H -0.8352 -0.1011 1.8609
O 1.6754 -1.1912 1.0399

N#C[C@H]1CC[C@@H](CF)C1=O, C7H8FNO:

Harmonic vibrations (cm^-1): 31, 94, 121, 148, 170, 253, 321, 366, 419, 475, 553, 579, 637, 662, 822, 866, 884, 924, 964, 994, 1031, 1067, 1101, 1148, 1177, 1179, 1195, 1242, 1275, 1298, 1315, 1333, 1352, 1373, 1427, 1499, 1509, 1524, 1812, 2289, 3026, 3050, 3063, 3066, 3109, 3130, 3135, 3139
Zero-point energy: 371.7 kJ/mol
Entropy at 298.15 K (vibrations below 60 cm^-1 counted as 60): 400.3 J/(mol K)
Rotational constants (GHz): 2.116, 0.911, 0.826

18
C7H8FNO
H 0.5573 1.3591 -1.6694
C -0.0070 -1.1158 0.5290
O 0.2638 -1.9679 1.3295
H 2.5875 -0.5445 1.2023
H -1.9811 -1.6933 -0.1711
H 1.6397 0.9233 1.5375
C -2.1269 -0.0527 1.1101
H -2.0332 0.7861 -1.3806
H -1.0253 -0.5008 -2.0476
C 0.9748 -0.1933 -0.1819
C 2.0558 0.2910 0.7526
C 0.0922 0.8812 -0.8123
C -1.1932 0.1292 -1.1736
H 1.4415 -0.7942 -0.9700
H -0.1284 1.6555 -0.0737
C -1.4373 -0.7755 0.0430
F 2.9651 1.0520 0.0339
N -2.6451 0.5608 1.9425

CC(C)c1cccc(/C=C/CC(N)=O)c1, C13H17NO:

Harmonic vibrations (cm^-1): 15, 33, 35, 57, 78, 110, 130, 193, 228, 233, 253, 259, 287, 307, 312, 336, 401, 456, 469, 494, 532, 561, 572, 617, 642, 685, 712, 750, 801, 827, 869, 896, 914, 921, 929, 934, 966, 974, 991, 1000, 1015, 1088, 1099, 1102, 1109, 1141, 1172, 1191, 1206, 1213, 1262, 1298, 1314, 1333, 1342, 1352, 1352, 1370, 1387, 1402, 1421, 1464, 1472, 1492, 1497, 1509, 1513, 1530, 1618, 1633, 1650, 1703, 1768, 3032, 3033, 3036, 3054, 3105, 3110, 3110, 3116, 3118, 3130, 3155, 3160, 3172, 3187, 3202, 3602, 3743
Zero-point energy: 716.9 kJ/mol
Entropy at 298.15 K (vibrations below 60 cm^-1 counted as 60): 529.5 J/(mol K)
Rotational constants (GHz): 1.242, 0.224, 0.209

32
C13H17NO
C 0.4619 -1.2407 -2.5836
H -1.2299 2.5610 3.0917
C -1.0813 1.5180 2.8014
H -0.8536 3.6405 1.1117
C -2.3671 0.7532 3.1096
H 0.7634 -0.4009 -3.2002
H 0.0006 1.4907 -2.4857
C -0.0440 -1.0256 -1.3632
H -3.2083 1.1549 2.5465
C -0.7725 1.5101 1.3222
C -0.5614 0.3102 0.6404
H 0.2628 -0.0857 3.3695
H 0.2494 -2.6905 -4.1552
C -0.6888 2.6988 0.6040
O 2.4840 -3.8746 -4.0946
C -0.1986 1.4875 -1.4233
H -0.3564 3.6169 -1.3083
H -2.2617 -0.3010 2.8509
H 3.9603 -2.7147 -2.4499
H -0.3149 -1.8905 -0.7638
C 0.0863 0.9623 3.6149
C 2.1360 -3.0297 -3.2939
H -2.6020 0.8133 4.1723
C 0.6782 -2.6044 -3.1579
H 0.1930 -3.3567 -2.5330
H 2.6823 -1.7501 -1.7713
N 3.0003 -2.4246 -2.4411
H -0.1267 1.0245 4.6821
C -0.4061 2.6859 -0.7610
H 1.0037 1.5137 3.4131
C -0.2671 0.2768 -0.7231
H -0.6219 -0.6288 1.1787